Bond lengths and angles (calculated, gas phase, atoms numbered as in the SMILES, hydrogens last)

**C#CO/N=C\[C@H]1CNCc2cn[nH]c21**

bond: length (Å)
C1#C2: 1.202
C2-O3: 1.308
O3-N4: 1.459
N4=C5: 1.273
C5-C6: 1.502
C6-C7: 1.533
C7-N8: 1.457
N8-C9: 1.466
C9-C10: 1.493
C10:C11: 1.410
C11:N12: 1.330
N12:N13: 1.345
N13:C14: 1.351
C14-C6: 1.494
C14:C10: 1.374

angle: value (degrees)
C1-C2-O3: 176.0
C2-O3-N4: 110.0
O3-N4-C5: 108.6
N4-C5-C6: 127.2
C5-C6-C7: 110.8
C5-C6-C14: 110.4
C7-C6-C14: 106.3
C6-C7-N8: 109.4
C7-N8-C9: 112.1
N8-C9-C10: 107.8
C9-C10-C11: 133.8
C9-C10-C14: 121.8
C11-C10-C14: 104.4
C10-C11-N12: 111.6

**C#CO/N=C/C[C@](C)(c1nc(Cl)nnc1Cl)[C@@H](C)C(=O)O**

bond: length (Å)
C1#C2: 1.202
C2-O3: 1.306
O3-N4: 1.446
N4=C5: 1.273
C5-C6: 1.494
C6-C7: 1.546
C7-C8: 1.540
C7-C9: 1.527
C9:N10: 1.321
N10:C11: 1.330
C11-Cl12: 1.715
C11:N13: 1.318
N13:N14: 1.335
N14:C15: 1.313
C15-Cl16: 1.724
C7-C17: 1.553
C17-C18: 1.531
C17-C19: 1.515
C19=O20: 1.207
C19-O21: 1.340
C15:C9: 1.418

angle: value (degrees)
C1-C2-O3: 176.4
C2-O3-N4: 110.1
O3-N4-C5: 108.4
N4-C5-C6: 117.7
C5-C6-C7: 115.3
C6-C7-C8: 106.7
C6-C7-C9: 109.8
C6-C7-C17: 110.5
C8-C7-C9: 106.2
C8-C7-C17: 109.9
C9-C7-C17: 113.4
C7-C9-N10: 116.8
C7-C9-C15: 126.8
N10-C9-C15: 116.2

**C#CO/N=C\C[C@](C)(c1nc(Cl)nnc1Cl)[C@H](C)C(=O)O**

bond: length (Å)
C1#C2: 1.202
C2-O3: 1.307
O3-N4: 1.441
N4=C5: 1.275
C5-C6: 1.494
C6-C7: 1.543
C7-C8: 1.540
C7-C9: 1.525
C9:N10: 1.323
N10:C11: 1.329
C11-Cl12: 1.709
C11:N13: 1.323
N13:N14: 1.331
N14:C15: 1.319
C15-Cl16: 1.722
C7-C17: 1.563
C17-C18: 1.526
C17-C19: 1.514
C19=O20: 1.204
C19-O21: 1.347
C15:C9: 1.415

angle: value (degrees)
C1-C2-O3: 176.0
C2-O3-N4: 110.0
O3-N4-C5: 110.1
N4-C5-C6: 128.7
C5-C6-C7: 113.7
C6-C7-C8: 109.7
C6-C7-C9: 109.3
C6-C7-C17: 109.7
C8-C7-C9: 110.6
C8-C7-C17: 110.2
C9-C7-C17: 107.5
C7-C9-N10: 116.7
C7-C9-C15: 126.9
N10-C9-C15: 116.4